Computed isomers (gas phase, 298.15 K, from a machine-learned potential, ±0.4 kcal/mol)

C17H32FNO3SSi

isomer: relative enthalpy (kcal/mol)
- CC(=O)[C@@]1(NS(=O)(=O)[C@@H]2CCCC[C@@H]2[Si](C)(C)C)CCCC[C@@H]1F: 0.0
- CC(=O)[C@@]1(NS(=O)(=O)[C@H]2CCCC[C@H]2[Si](C)(C)C)CCCC[C@@H]1F: 0.8
- CC(=O)[C@@]1(NS(=O)(=O)[C@@H]2CCCC[C@H]2[Si](C)(C)C)CCCC[C@H]1F: 5.6
- CC(=O)[C@@]1(NS(=O)(=O)[C@@H]2CCCC[C@@H]2[Si](C)(C)C)CCCC[C@H]1F: 6.0

C6H8FN

- N#C[C@@H]1CC[C@@H](F)C1: 0.0
- C#C[C@@H]1NCC[C@H]1F: 45.2
- CC#CC/N=C/CF: 55.0